Electron affinities of radicals (calculated, gas phase, 298.15 K, machine-learned potential, ±2 kJ/mol)

radical: anion | electron affinity (kJ/mol)
CS(=O)(=O)OCCC[CH]C=O: CS(=O)(=O)OCCC[CH-]C=O | 223.4
CS(=O)(=O)[CH]CCCOS(C)(=O)=O: CS(=O)(=O)[CH-]CCCOS(C)(=O)=O | 241.7
[CH2]S(=O)(=O)OCCCCC=O: [CH2-]S(=O)(=O)OCCCCC=O | 243.5
[CH2]S(=O)(=O)CCCCOS(C)(=O)=O: [CH2-]S(=O)(=O)CCCCOS(C)(=O)=O | 260.3
[CH2]S(=O)(=O)OCCCCS(C)(=O)=O: [CH2-]S(=O)(=O)OCCCCS(C)(=O)=O | 280.2